Calculated isomers (gas phase, 298.15 K)

**C8H13FN6O2S (±0.3 kcal/mol)**

isomer                                relative enthalpy (kcal/mol)
O=C(Nc1nnsn1)N[C@@]1(F)CCNCC[C@H]1O   0.0
O=C(Nc1nnsn1)N[C@@]1(F)CCNCC[C@@H]1O  1.0

**C7H11NO2 (±0.2 kcal/mol)**

isomer             relative enthalpy (kcal/mol)
CC(=O)NC/C=C\CC=O  0.0
CC(=O)NC/C=C/CC=O  0.2

**C8H15NO (±0.5 kcal/mol)**

isomer                      relative enthalpy (kcal/mol)
C[C@@H]1CCC[C@H](C(N)=O)C1  0.0
CC(=O)[C@H]1CC[C@H](N)CC1   16.9
CCCNC(=O)CC1CC1             31.8
CC(C)C/C=C/C(=O)CN          35.2
CCC(=O)/C=C/CN(C)C          47.5
COC[C@@H]1C[N@@]1C1CCC1     84.1

**C9H11F (±0.2 kcal/mol)**

isomer                        relative enthalpy (kcal/mol)
C=C(C)[C@H]1C=C[C@H](F)C=C1   0.0
C=C(C)[C@H]1C=C[C@@H](F)C=C1  0.1

**C9H19ClN2OS (±0.2 kcal/mol)**

isomer                                      relative enthalpy (kcal/mol)
C[C@@H](CNO)[C@@H]1[C@@H](CN)CC[C@]1(S)Cl   0.0
C[C@@H](CNO)[C@@H]1[C@@H](CN)CC[C@@]1(S)Cl  3.0
C[C@@H](CNO)[C@@H]1[C@H](CN)CC[C@@]1(S)Cl   4.0
C[C@@H](CNO)[C@H]1[C@@H](CN)CC[C@@]1(S)Cl   4.9

**C8H17OPSi (±0.5 kcal/mol)**

isomer                    relative enthalpy (kcal/mol)
CP(C)CC(=C=O)[Si](C)(C)C  0.0
CP(C)C(=C=O)C[Si](C)(C)C  4.2

**C15H16O (±0.3 kcal/mol)**

isomer                     relative enthalpy (kcal/mol)
C=C(C#CC)CO/C=C\Cc1ccccc1  0.0
C=C(C#CC)CO/C=C/Cc1ccccc1  1.3

**C10H17N3OSi (±0.7 kcal/mol)**

isomer                              relative enthalpy (kcal/mol)
C[C@@H](C(=O)Nc1ccncn1)[Si](C)(C)C  0.0
C[Si](C)(C)[C@@H]1CCc2nn(C=O)nc2C1  32.0